Geometry and vibrations, calculated (isolated molecules, Å, at the energy minimum):

**FC[C@H]1C[C@H]1/C=C/[C@@H]1CO1, C8H11FO**

Frequencies (harmonic, cm-1): 34, 64, 104, 128, 135, 212, 289, 304, 388, 413, 462, 542, 597, 803, 815, 833, 852, 863, 895, 935, 966, 990, 1019, 1045, 1064, 1075, 1098, 1116, 1140, 1155, 1166, 1194, 1202, 1231, 1272, 1278, 1293, 1331, 1375, 1414, 1439, 1453, 1504, 1514, 1529, 1723, 3063, 3107, 3115, 3140, 3142, 3149, 3157, 3164, 3180, 3203, 3240
Zero-point energy: 460 kJ/mol
Entropy at 298.15 K (vibrations below 60 cm^-1 counted as 60): 418.6 J/(mol K)
Rotational constants (GHz): 2.385, 0.632, 0.558

21
FC[C@H]1C[C@H]1/C=C/[C@@H]1CO1
C 0.92 -0.11 -2.22
C 1.44 1.08 -1.49
H 1.45 -0.73 1.09
H 0.64 3.08 -0.91
H 2.33 1.52 -1.91
H 0.78 0.10 -3.28
H 2.11 1.66 0.50
F 1.85 -1.15 -2.14
H -0.01 -0.47 -1.79
H -0.29 -2.04 2.15
C -0.55 -0.15 1.10
H -3.07 -1.29 0.97
C 1.29 1.16 0.01
H -2.64 -2.85 1.83
C 0.44 2.02 -0.87
C -2.42 -1.81 1.66
O -2.05 -1.06 2.82
C -1.04 -1.32 1.83
H -1.30 0.59 0.83
C 0.73 0.02 0.78
H -0.61 1.76 -0.97

**FC[C@H]1C[C@H]1/C=C\[C@H]1CO1, C8H11FO**

Frequencies (harmonic, cm-1): 22, 49, 72, 133, 194, 196, 294, 328, 343, 405, 512, 583, 622, 759, 796, 826, 843, 861, 882, 954, 964, 988, 1009, 1034, 1053, 1072, 1084, 1108, 1134, 1158, 1170, 1194, 1206, 1239, 1283, 1286, 1290, 1346, 1382, 1397, 1452, 1483, 1506, 1524, 1529, 1714, 3061, 3107, 3110, 3141, 3156, 3162, 3174, 3178, 3194, 3203, 3237
Zero-point energy: 461 kJ/mol
Entropy at 298.15 K (vibrations below 60 cm^-1 counted as 60): 419.2 J/(mol K)
Rotational constants (GHz): 2.709, 0.580, 0.519

21
FC[C@H]1C[C@H]1/C=C\[C@H]1CO1
H -0.74 1.06 0.67
C -0.42 -2.14 2.02
H -0.52 -2.54 3.02
C -0.60 -0.66 2.02
F -1.38 -2.75 1.23
C -0.12 0.20 0.87
H 1.57 -0.27 2.22
H 1.08 1.71 -3.66
H -0.97 1.69 -1.33
C 0.54 -0.40 -0.31
H 1.00 -0.49 -2.34
H 0.51 1.10 2.82
H 0.56 -2.42 1.62
C 0.46 0.04 -1.57
H 1.16 -1.26 -0.12
C 0.60 0.22 2.20
O -0.91 1.04 -3.34
C -0.32 1.19 -2.04
C 0.15 1.98 -3.19
H -0.14 3.02 -3.27
H -1.52 -0.32 2.49

**FC[C@H]1C[C@@H]1/C=C/[C@H]1CO1, C8H11FO**

Frequencies (harmonic, cm-1): 49, 56, 100, 112, 153, 184, 257, 344, 376, 394, 486, 489, 630, 799, 804, 829, 872, 889, 910, 961, 980, 993, 1000, 1047, 1063, 1071, 1095, 1100, 1115, 1163, 1176, 1203, 1208, 1220, 1262, 1279, 1296, 1325, 1361, 1404, 1431, 1460, 1509, 1517, 1524, 1725, 3049, 3103, 3110, 3128, 3144, 3150, 3158, 3163, 3173, 3210, 3237
Zero-point energy: 460 kJ/mol
Entropy at 298.15 K (vibrations below 60 cm^-1 counted as 60): 421.5 J/(mol K)
Rotational constants (GHz): 2.778, 0.535, 0.490

21
FC[C@H]1C[C@@H]1/C=C/[C@H]1CO1
H 1.91 0.88 -0.70
C 0.68 -0.84 -0.05
H 3.17 -1.45 0.88
O -2.92 1.38 -0.93
H -1.70 -0.97 1.27
C 1.99 -0.13 -0.32
H -3.85 -0.11 0.24
H -0.60 0.55 -1.14
H -3.99 2.36 0.62
C 3.13 -0.39 0.60
H 4.08 -0.11 0.14
C 1.54 -1.24 -1.22
F 3.00 0.35 1.77
H 1.19 -0.97 -2.21
C -0.58 -0.13 -0.30
C -1.68 -0.28 0.43
H 2.07 -2.18 -1.16
H 0.68 -1.52 0.79
C -2.94 0.47 0.16
H -2.15 2.43 0.74
C -3.03 1.91 0.39

**FC[C@H]1C[C@@H]1/C=C/[C@@H]1CO1, C8H11FO**

Frequencies (harmonic, cm-1): 48, 58, 95, 121, 132, 188, 279, 305, 361, 416, 441, 523, 627, 803, 818, 842, 891, 895, 907, 927, 967, 994, 1019, 1050, 1064, 1069, 1088, 1100, 1114, 1164, 1176, 1204, 1208, 1221, 1262, 1279, 1297, 1324, 1356, 1415, 1431, 1457, 1509, 1518, 1524, 1723, 3050, 3105, 3110, 3127, 3145, 3150, 3155, 3160, 3174, 3210, 3238
Zero-point energy: 460 kJ/mol
Entropy at 298.15 K (vibrations below 60 cm^-1 counted as 60): 421.9 J/(mol K)
Rotational constants (GHz): 4.723, 0.435, 0.431

21
FC[C@H]1C[C@@H]1/C=C/[C@@H]1CO1
H 0.98 2.78 -2.33
C -0.50 -0.84 0.09
H -2.68 -2.33 0.51
C -1.34 -0.90 1.34
C 1.37 2.07 -1.61
F -3.05 -2.09 2.47
H 3.28 1.13 -1.08
H -0.92 -1.32 -0.79
H 3.45 2.73 -1.98
C -2.69 -1.53 1.25
H -1.28 -0.04 2.00
H 0.74 -1.49 1.82
H -0.27 -2.82 1.09
C 0.31 0.36 -0.17
H -3.46 -0.80 0.99
C 2.82 2.05 -1.42
O 1.96 2.67 -0.46
H 0.75 0.86 0.69
C 0.54 0.87 -1.38
H 0.11 0.40 -2.26
C -0.12 -1.76 1.23

**FC[C@H]1C[C@H]1/C=C/Cc1ccccc1, C13H15F**

Frequencies (harmonic, cm-1): 27, 33, 49, 72, 130, 154, 193, 227, 283, 305, 330, 370, 412, 437, 479, 531, 573, 625, 632, 714, 761, 787, 799, 835, 862, 866, 875, 921, 931, 947, 990, 992, 1008, 1017, 1018, 1039, 1049, 1059, 1074, 1085, 1105, 1125, 1142, 1172, 1195, 1200, 1202, 1224, 1229, 1295, 1297, 1328, 1340, 1355, 1366, 1377, 1419, 1453, 1482, 1489, 1504, 1514, 1532, 1632, 1652, 1720, 3036, 3064, 3083, 3117, 3133, 3145, 3150, 3157, 3168, 3170, 3178, 3184, 3194, 3206, 3239
Zero-point energy: 646 kJ/mol
Entropy at 298.15 K (vibrations below 60 cm^-1 counted as 60): 476.5 J/(mol K)
Rotational constants (GHz): 1.203, 0.392, 0.331

29
FC[C@H]1C[C@H]1/C=C/Cc1ccccc1
C -0.08 -3.91 0.56
F 1.83 1.69 -1.68
H -0.56 -4.86 0.71
H 2.26 -2.42 -1.39
H 0.08 3.82 -1.89
H 1.64 -0.50 0.02
C -0.11 1.87 0.96
H 1.16 -4.62 -1.05
C -0.21 2.88 -1.43
C -0.75 0.72 1.19
H 0.38 1.62 -3.06
C 0.89 -3.77 -0.43
H -0.49 3.94 0.46
C -0.56 2.94 0.04
C 1.16 -1.45 0.17
C 0.46 1.67 -1.98
C -0.42 -2.82 1.36
H -0.90 -0.71 2.78
C -1.64 2.75 -0.98
H -1.70 0.52 0.71
H 0.05 0.76 -1.54
H 0.70 -0.02 2.55
H -2.08 1.77 -1.06
H -1.17 -2.93 2.13
C 0.19 -1.59 1.17
H 0.84 2.04 1.44
H -2.31 3.57 -1.16
C 1.51 -2.54 -0.62
C -0.18 -0.39 2.02

**FC[C@H]1C[C@@H]1/C=C\Cc1ccccc1, C13H15F**

Frequencies (harmonic, cm-1): 34, 38, 49, 77, 115, 130, 181, 205, 274, 331, 350, 385, 410, 425, 475, 505, 560, 627, 659, 709, 729, 744, 825, 840, 860, 888, 901, 910, 917, 958, 977, 981, 988, 1005, 1019, 1024, 1050, 1056, 1070, 1079, 1100, 1105, 1163, 1172, 1199, 1203, 1218, 1225, 1232, 1263, 1287, 1316, 1330, 1343, 1366, 1392, 1434, 1463, 1482, 1490, 1507, 1514, 1532, 1631, 1651, 1695, 3031, 3049, 3072, 3107, 3142, 3144, 3164, 3165, 3173, 3177, 3177, 3186, 3194, 3206, 3234
Zero-point energy: 645 kJ/mol
Entropy at 298.15 K (vibrations below 60 cm^-1 counted as 60): 478.3 J/(mol K)
Rotational constants (GHz): 0.804, 0.604, 0.408

29
FC[C@H]1C[C@@H]1/C=C\Cc1ccccc1
C -1.80 1.31 -0.75
H -2.39 -1.97 -1.27
H 0.80 -2.18 -1.67
H -1.20 -1.08 -2.18
C -2.40 0.12 -0.87
C -1.67 -1.16 -1.19
H -0.04 -1.65 3.16
H 2.26 1.20 -0.45
H -2.39 2.18 -0.48
H -0.12 2.36 1.11
C 1.79 1.50 0.48
C 0.15 -1.77 2.11
H -1.76 -0.97 1.53
C -0.83 -1.40 1.18
H 2.12 -2.57 2.39
H 0.17 0.77 -1.50
C -0.61 -1.54 -0.19
H 2.54 -2.84 -0.04
C 1.59 -2.44 0.31
F 2.63 2.43 1.09
H 1.72 0.63 1.14
C 1.36 -2.29 1.67
H -0.48 3.74 -0.93
C 0.45 2.10 0.23
C 0.62 -2.07 -0.61
C 0.22 2.92 -1.00
C -0.35 1.52 -0.92
H 1.06 3.08 -1.66
H -3.47 0.07 -0.71